# Calculated conformers (gas phase, atoms numbered as in the SMILES, hydrogens last, machine-learned potential, ±0.1 kcal/mol)

## O=[N+]([O-])/C=C/C=C\Cl

{"conformer": "1", "shape": "O1-N2-C4-C5 0°; C4-C5-C6-C7 180°", "delta_e_kcal_per_mol": 0.00}
{"conformer": "2", "shape": "O1-N2-C4-C5 1°; C4-C5-C6-C7 -3°", "delta_e_kcal_per_mol": 2.82}

## O=[N+]([O-])/C=C\C=C/Cl

{"conformer": "1", "shape": "O1-N2-C4-C5 -4°; C4-C5-C6-C7 180°", "delta_e_kcal_per_mol": 0.00}
{"conformer": "2", "shape": "O1-N2-C4-C5 151°; C4-C5-C6-C7 -52°", "delta_e_kcal_per_mol": 5.76}

## O=[N+]([O-])/C=C\C=C\Cl

{"conformer": "1", "shape": "O1-N2-C4-C5 0°; C4-C5-C6-C7 180°", "delta_e_kcal_per_mol": 0.00}
{"conformer": "2", "shape": "O1-N2-C4-C5 -179°; C4-C5-C6-C7 -3°", "delta_e_kcal_per_mol": 5.22}

## O=[N+]([O-])/C=C/C=C/Oc1ccccc1

{"conformer": "1", "shape": "O1-N2-C4-C5 0°; C4-C5-C6-C7 180°; C6-C7-O8-C9 -162°; C7-O8-C9-C10 -147°", "delta_e_kcal_per_mol": 0.00}
{"conformer": "2", "shape": "O1-N2-C4-C5 0°; C4-C5-C6-C7 180°; C6-C7-O8-C9 -2°; C7-O8-C9-C10 -88°", "delta_e_kcal_per_mol": 0.07}
{"conformer": "3", "shape": "O1-N2-C4-C5 0°; C4-C5-C6-C7 -31°; C6-C7-O8-C9 156°; C7-O8-C9-C10 -33°", "delta_e_kcal_per_mol": 3.30}
{"conformer": "4", "shape": "O1-N2-C4-C5 1°; C4-C5-C6-C7 -29°; C6-C7-O8-C9 -4°; C7-O8-C9-C10 95°", "delta_e_kcal_per_mol": 3.66}